# Conformers (computed, gas phase, atoms numbered as in the SMILES, hydrogens last, ±0.4 kJ/mol)

## CCN(c1cc(N)cc(C(C)=O)c1)[C@H]1CCCc2nnncc21

conformer	shape	relative energy (kJ/mol)
1	C1-C2-N3-C4 -60°; C2-N3-C4-C5 -27°; C5-C6-N7-H30 26°; C8-C9-C10-C11 -2°; C2-N3-C14-C15 -67°	0.00
2	C1-C2-N3-C4 81°; C2-N3-C4-C5 3°; C5-C6-N7-H30 29°; C8-C9-C10-C11 8°; C2-N3-C14-C15 105°	0.93
3	C1-C2-N3-C4 -95°; C2-N3-C4-C5 -166°; C5-C6-N7-H30 -31°; C8-C9-C10-C11 -179°; C2-N3-C14-C15 94°	2.10
4	C1-C2-N3-C4 -58°; C2-N3-C4-C5 151°; C5-C6-N7-H30 32°; C8-C9-C10-C11 -177°; C2-N3-C14-C15 -66°	2.67
5	C1-C2-N3-C4 -60°; C2-N3-C4-C5 -27°; C5-C6-N7-H30 156°; C8-C9-C10-C11 -2°; C2-N3-C14-C15 -75°	5.45

## CCN(c1ccc2snnc2n1)c1cccc(C)c1P(C)C

conformer	shape	relative energy (kJ/mol)
1	C1-C2-N3-C4 -79°; C2-N3-C4-C5 178°; C2-N3-C13-C14 -92°; C17-C19-P20-C21 -167°	0.00
2	C1-C2-N3-C4 -84°; C2-N3-C4-C5 -179°; C2-N3-C13-C14 -94°; C17-C19-P20-C21 -73°	4.33
3	C1-C2-N3-C4 -87°; C2-N3-C4-C5 -172°; C2-N3-C13-C14 73°; C17-C19-P20-C21 61°	7.43

## CCN(c1ccccc1)S(=O)(=O)C1(S)CC1

conformer	shape	relative energy (kJ/mol)
1	C1-C2-N3-C4 68°; C2-N3-C4-C5 -128°; C2-N3-S10-O11 22°; N3-S10-C13-S14 59°; S10-C13-S14-H27 65°	0.00
2	C1-C2-N3-C4 68°; C2-N3-C4-C5 -88°; C2-N3-S10-O11 -130°; N3-S10-C13-S14 -60°; S10-C13-S14-H27 -67°	8.13
3	C1-C2-N3-C4 66°; C2-N3-C4-C5 45°; C2-N3-S10-O11 150°; N3-S10-C13-S14 61°; S10-C13-S14-H27 -94°	8.41
4	C1-C2-N3-C4 -74°; C2-N3-C4-C5 -61°; C2-N3-S10-O11 -166°; N3-S10-C13-S14 57°; S10-C13-S14-H27 63°	10.12

## CCN(c1cccnc1)[C@H](CO[C@H]1CCCN[C@H]1Br)S(N)(=O)=O

conformer	shape	relative energy (kJ/mol)
1	C1-C2-N3-C4 -108°; C2-N3-C4-C5 36°; C2-N3-C10-C11 -145°; N3-C10-C11-O12 172°; C10-C11-O12-C13 156°; O12 on C13 equatorial; Br19 on C18 axial	0.00
2	C1-C2-N3-C4 -69°; C2-N3-C4-C5 166°; C2-N3-C10-C11 48°; N3-C10-C11-O12 106°; C10-C11-O12-C13 -58°; O12 on C13 equatorial; Br19 on C18 axial	6.61
3	C1-C2-N3-C4 -91°; C2-N3-C4-C5 22°; C2-N3-C10-C11 -132°; N3-C10-C11-O12 55°; C10-C11-O12-C13 167°; O12 on C13 axial; Br19 on C18 equatorial	22.64
4	C1-C2-N3-C4 81°; C2-N3-C4-C5 175°; C2-N3-C10-C11 46°; N3-C10-C11-O12 169°; C10-C11-O12-C13 173°; O12 on C13 axial; Br19 on C18 equatorial	31.79

## CCN(c1cn(CN)c(C(F)(F)F)c1Br)[C@H](N)c1nnns1

conformer	shape	relative energy (kJ/mol)
1	C1-C2-N3-C4 -63°; C2-N3-C4-C5 -57°; C5-N6-C7-N8 -84°; N6-C7-N8-H31 -63°; N6-C9-C10-F11 -58°	0.00
2	C1-C2-N3-C4 162°; C2-N3-C4-C5 97°; C5-N6-C7-N8 85°; N6-C7-N8-H31 63°; N6-C9-C10-F11 177°	3.04
3	C1-C2-N3-C4 -165°; C2-N3-C4-C5 -57°; C5-N6-C7-N8 24°; N6-C7-N8-H31 58°; N6-C9-C10-F11 -54°	13.00
4	C1-C2-N3-C4 -71°; C2-N3-C4-C5 -26°; C5-N6-C7-N8 -112°; N6-C7-N8-H31 -142°; N6-C9-C10-F11 28°	17.25
5	C1-C2-N3-C4 -135°; C2-N3-C4-C5 -107°; C5-N6-C7-N8 -81°; N6-C7-N8-H31 -63°; N6-C9-C10-F11 -59°	18.32

## CCN(c1cnc(C(C)=O)[nH]1)[C@]1(NC(=O)C2CCC2)COC[C@H]1C

conformer	shape	relative energy (kJ/mol)
1	C1-C2-N3-C4 54°; C2-N3-C4-C5 -102°; N6-C7-C8-C9 -1°; C2-N3-C12-N13 -36°; N3-C12-N13-C14 -67°; hydrogen bond N11-H···O15 1.91 Å	0.00
2	C1-C2-N3-C4 -63°; C2-N3-C4-C5 -56°; N6-C7-C8-C9 2°; C2-N3-C12-N13 174°; N3-C12-N13-C14 56°	3.50
3	C1-C2-N3-C4 72°; C2-N3-C4-C5 -95°; N6-C7-C8-C9 6°; C2-N3-C12-N13 71°; N3-C12-N13-C14 -99°; hydrogen bond N11-H···O21 2.04 Å	4.29
4	C1-C2-N3-C4 -60°; C2-N3-C4-C5 -73°; N6-C7-C8-C9 2°; C2-N3-C12-N13 -52°; N3-C12-N13-C14 -68°; hydrogen bond N11-H···O15 1.83 Å	4.74
5	C1-C2-N3-C4 70°; C2-N3-C4-C5 -95°; N6-C7-C8-C9 2°; C2-N3-C12-N13 71°; N3-C12-N13-C14 -161°; hydrogen bond N11-H···O21 2.03 Å	5.31